## Bond dissociation enthalpies (calculated, isolated molecules, 298.15 K, some bonds left out, from a machine-learned potential, ±1.9 kJ/mol)

### CS(=O)C(F)Cl

bond  radicals formed                         bond dissociation enthalpy (kJ/mol)
C-S   C[S]=O + F[CH]Cl                        203.4
C-S   methyl radical ([CH3]) + O=[S]C(F)Cl    231.8
C-Cl  CS(=O)[CH]F + chlorine atom ([Cl])      348.4
C-H   CS(=O)[C](F)Cl + hydrogen atom ([H])    408.9
C-H   [CH2]S(=O)C(F)Cl + hydrogen atom ([H])  427.2
C-F   CS(=O)[CH]Cl + fluorine atom ([F])      447.8

### CSCCOS(C)(=O)=O

bond  radicals formed                            bond dissociation enthalpy (kJ/mol)
C-S   C[S] + [CH2]COS(C)(=O)=O                   311.7
C-S   methyl radical ([CH3]) + CS(=O)(=O)OCC[S]  311.8
C-S   CSCCO[S](=O)=O + methyl radical ([CH3])    319.8
O-S   CSCC[O] + C[S](=O)=O                       342.0
C-C   [CH2]SC + [CH2]OS(C)(=O)=O                 349.2
C-O   [CH2]CSC + CS([O])(=O)=O                   367.6
C-H   CS[CH]COS(C)(=O)=O + hydrogen atom ([H])   383.5
C-H   [CH2]SCCOS(C)(=O)=O + hydrogen atom ([H])  394.7
C-H   CSC[CH]OS(C)(=O)=O + hydrogen atom ([H])   408.3
C-H   [CH2]S(=O)(=O)OCCSC + hydrogen atom ([H])  438.1

### [O-][N+]#CC1CC1

bond  radicals formed                           bond dissociation enthalpy (kJ/mol)
C-H   [O-][N+]#C[C]1CC1 + hydrogen atom ([H])   408.8
C-C   [C]#[N+][O-] + [CH]1CC1                   441.6
C-H   [O-][N+]#CC1[CH]C1 + hydrogen atom ([H])  462.2

### NNC1CNC(NO)N1

bond  radicals formed                            bond dissociation enthalpy (kJ/mol)
C-N   [NH]N + ONC1N[CH]CN1                       273.4
N-O   [NH]C1NCC(NN)N1 + hydroxyl radical ([OH])  278.2
N-N   amino radical ([NH2]) + [NH]C1CNC(NO)N1    278.8
C-N   NNC1CN[CH]N1 + [NH]O                       289.3
O-H   NNC1CNC(N[O])N1 + hydrogen atom ([H])      321.4
N-H   N[N]C1CNC(NO)N1 + hydrogen atom ([H])      330.2
N-H   NNC1CNC([N]O)N1 + hydrogen atom ([H])      347.3
N-H   [NH]NC1CNC(NO)N1 + hydrogen atom ([H])     347.6
C-H   NNC1[CH]NC(NO)N1 + hydrogen atom ([H])     387.4
C-H   NN[C]1CNC(NO)N1 + hydrogen atom ([H])      397.3
N-H   NNC1C[N]C(NO)N1 + hydrogen atom ([H])      401.8
N-H   NNC1CNC(NO)[N]1 + hydrogen atom ([H])      409.5

### CN(C)c1nc(O)co1

bond  radicals formed                            bond dissociation enthalpy (kJ/mol)
C-N   methyl radical ([CH3]) + C[N]c1nc(O)co1    278.2
O-H   CN(C)c1nc([O])co1 + hydrogen atom ([H])    321.7
C-H   [CH2]N(C)c1nc(O)co1 + hydrogen atom ([H])  386.8
C-N   C[N]C + Oc1co[c]n1                         454.4
C-H   CN(C)c1nc(O)[c]o1 + hydrogen atom ([H])    473.7
C-O   CN(C)c1n[c]co1 + hydroxyl radical ([OH])   492.8

### CCOc1conn1

bond  radicals formed                         bond dissociation enthalpy (kJ/mol)
C-C   methyl radical ([CH3]) + [CH2]Oc1conn1  378.4
C-H   C[CH]Oc1conn1 + hydrogen atom ([H])     409.2
C-H   [CH2]COc1conn1 + hydrogen atom ([H])    431.7
C-O   CC[O] + [c]1conn1                       453.5

### C=CCOC(Cl)C=C

bond  radicals formed                          bond dissociation enthalpy (kJ/mol)
C-Cl  C=C[CH]OCC=C + chlorine atom ([Cl])      289.6
C-O   allyl radical ([CH2]C=C) + C=CC([O])Cl   306.1
C-O   C=CC[O] + C=C[CH]Cl                      309.8
C-H   C=C[CH]OC(Cl)C=C + hydrogen atom ([H])   346.9
C-H   C=CCO[C](Cl)C=C + hydrogen atom ([H])    354.9
C-C   C=CCO[CH]Cl + vinyl radical ([CH]=C)     413.5
C-C   vinyl radical ([CH]=C) + [CH2]OC(Cl)C=C  414.7
C-H   C=[C]COC(Cl)C=C + hydrogen atom ([H])    457.7
C-H   C=[C]C(Cl)OCC=C + hydrogen atom ([H])    461.9
C-H   [CH]=CCOC(Cl)C=C + hydrogen atom ([H])   466.9
C-H   [CH]=CC(Cl)OCC=C + hydrogen atom ([H])   469.6